**Conformers (computed, gas phase, atoms numbered as in the SMILES, hydrogens last, from a machine-learned potential, ±0.004 eV)**

**COC[C@@]1(OC)CC[C@H]2NCC[C@@H]2C1**

conformer: shape | ΔE (eV)
1: C1-O2-C3-C4 -179°; O2-C3-C4-O5 86°; C3-C4-O5-C6 -58°; C3 on C4 axial; O5 on C4 equatorial; N10 on C9 equatorial; C12 on C13 equatorial | 0.000
2: C1-O2-C3-C4 179°; O2-C3-C4-O5 58°; C3-C4-O5-C6 48°; C3 on C4 axial; O5 on C4 equatorial; N10 on C9 equatorial; C12 on C13 equatorial | 0.019
3: C1-O2-C3-C4 -78°; O2-C3-C4-O5 80°; C3-C4-O5-C6 -168°; C3 on C4 axial; O5 on C4 equatorial; N10 on C9 equatorial; C12 on C13 equatorial | 0.052
4: C1-O2-C3-C4 -77°; O2-C3-C4-O5 81°; C3-C4-O5-C6 -168°; C3 on C4 axial; O5 on C4 equatorial; N10 on C9 equatorial; C12 on C13 equatorial | 0.055
5: C1-O2-C3-C4 -180°; O2-C3-C4-O5 -173°; C3-C4-O5-C6 -168°; C3 on C4 axial; O5 on C4 equatorial; N10 on C9 equatorial; C12 on C13 equatorial | 0.084

**COC[C@@]1(OC)CC[C@H]2NCC[C@H]2C1**

1: C1-O2-C3-C4 -179°; O2-C3-C4-O5 -55°; C3-C4-O5-C6 -49°; C3 on C4 equatorial; O5 on C4 axial; N10 on C9 axial; C12 on C13 equatorial | 0.000
2: C1-O2-C3-C4 -178°; O2-C3-C4-O5 176°; C3-C4-O5-C6 71°; C3 on C4 equatorial; O5 on C4 axial; N10 on C9 axial; C12 on C13 equatorial | 0.001
3: C1-O2-C3-C4 178°; O2-C3-C4-O5 -178°; C3-C4-O5-C6 -75°; C3 on C4 equatorial; O5 on C4 axial; N10 on C9 axial; C12 on C13 equatorial | 0.010
4: C1-O2-C3-C4 -109°; O2-C3-C4-O5 -78°; C3-C4-O5-C6 64°; C3 on C4 equatorial; O5 on C4 axial; N10 on C9 axial; C12 on C13 equatorial | 0.057
5: C1-O2-C3-C4 109°; O2-C3-C4-O5 78°; C3-C4-O5-C6 -63°; C3 on C4 equatorial; O5 on C4 axial; N10 on C9 axial; C12 on C13 equatorial | 0.058

**CS[C@H]1[C@@H](B(O)O)C[C@H]1NC(C)=O**

1: C1-S2-C3-C4 171°; C3-C4-B5-O6 101°; C4-B5-O6-H19 -180°; C4-B5-O7-H20 8°; C8-C9-N10-C11 -176°; hydrogen bond N10-H···O6 2.27 Å | 0.000
2: C1-S2-C3-C4 88°; C3-C4-B5-O6 -144°; C4-B5-O6-H19 -176°; C4-B5-O7-H20 -7°; C8-C9-N10-C11 -179° | 0.050
3: C1-S2-C3-C4 80°; C3-C4-B5-O6 77°; C4-B5-O6-H19 -12°; C4-B5-O7-H20 179°; C8-C9-N10-C11 38°; hydrogen bond O6-H···O13 1.77 Å | 0.066
4: C1-S2-C3-C4 167°; C3-C4-B5-O6 66°; C4-B5-O6-H19 -3°; C4-B5-O7-H20 179°; C8-C9-N10-C11 40°; hydrogen bond O6-H···O13 1.76 Å | 0.091
5: C1-S2-C3-C4 167°; C3-C4-B5-O6 -56°; C4-B5-O6-H19 8°; C4-B5-O7-H20 3°; C8-C9-N10-C11 -177° | 0.180

**NC[C@@H]1C(=O)NC(=O)[C@H]1c1ccc(Cl)cc1**

1: H17-N1-C2-C3 164°; N1-C2-C3-C4 57°; C7-C9-C10-C11 45° | 0.000
2: H17-N1-C2-C3 63°; N1-C2-C3-C4 -70°; C7-C9-C10-C11 -134° | 0.070
3: H17-N1-C2-C3 66°; N1-C2-C3-C4 177°; C7-C9-C10-C11 -141° | 0.074
4: H17-N1-C2-C3 52°; N1-C2-C3-C4 -66°; C7-C9-C10-C11 45° | 0.086

**C#C/C=C/c1cccc(CF)c1**

1: C3-C4-C5-C6 -174°; C8-C9-C10-F11 175° | 0.000
2: C3-C4-C5-C6 -3°; C8-C9-C10-F11 -6° | 0.006
3: C3-C4-C5-C6 -3°; C8-C9-C10-F11 -178° | 0.007
4: C3-C4-C5-C6 -172°; C8-C9-C10-F11 8° | 0.011

**C#C/C=C\c1cccc(CF)c1**

1: C3-C4-C5-C6 179°; C8-C9-C10-F11 -11° | 0.000
2: C3-C4-C5-C6 3°; C8-C9-C10-F11 177° | 0.008
3: C3-C4-C5-C6 179°; C8-C9-C10-F11 158° | 0.009